# Bond strengths (computed, gas phase, 298.15 K, from a machine-learned potential, ±2 kJ/mol)

## CC(C)(C)CNC(=O)C(N)c1cccs1

bond  radicals formed                                        bond dissociation enthalpy (kJ/mol)
C-C   methyl radical, [CH3] + C[C](C)CNC(=O)C(N)c1cccs1      371
C-C   tert-butyl radical, C[C](C)C + [CH2]NC(=O)C(N)c1cccs1  345
C-N   [CH2]C(C)(C)C + [NH]C(=O)C(N)c1cccs1                   419
C-N   CC(C)(C)C[NH] + NC([C]=O)c1cccs1                       422
C-C   CC(C)(C)CN[C]=O + N[CH]c1cccs1                         291
C-N   CC(C)(C)CNC(=O)[CH]c1cccs1 + amino radical, [NH2]      309
C-C   CC(C)(C)CNC(=O)[CH]N + [c]1cccs1                       399
C-H   [CH2]C(C)(C)CNC(=O)C(N)c1cccs1 + hydrogen atom, [H]    427
C-H   CC(C)(C)[CH]NC(=O)C(N)c1cccs1 + hydrogen atom, [H]     404
N-H   CC(C)(C)C[N]C(=O)C(N)c1cccs1 + hydrogen atom, [H]      457
C-H   CC(C)(C)CNC(=O)[C](N)c1cccs1 + hydrogen atom, [H]      317
N-H   CC(C)(C)CNC(=O)C([NH])c1cccs1 + hydrogen atom, [H]     426
C-H   CC(C)(C)CNC(=O)C(N)c1[c]ccs1 + hydrogen atom, [H]      486
C-H   CC(C)(C)CNC(=O)C(N)c1c[c]cs1 + hydrogen atom, [H]      483
C-H   CC(C)(C)CNC(=O)C(N)c1cc[c]s1 + hydrogen atom, [H]      492

## CS(=O)(=O)CC(N)=S

bond  radicals formed                             bond dissociation enthalpy (kJ/mol)
C-S   methyl radical, [CH3] + NC(=S)C[S](=O)=O    311
C-S   C[S](=O)=O + [CH2]C(N)=S                    267
C-C   [CH2]S(C)(=O)=O + N[C]=S                    374
C-N   CS(=O)(=O)C[C]=S + amino radical, [NH2]     427
C-H   [CH2]S(=O)(=O)CC(N)=S + hydrogen atom, [H]  439
C-H   CS(=O)(=O)[CH]C(N)=S + hydrogen atom, [H]   389
N-H   CS(=O)(=O)CC([NH])=S + hydrogen atom, [H]   413

## O=C(Cc1ccccc1)C(O)[N+](=O)[O-]

bond  radicals formed                                          bond dissociation enthalpy (kJ/mol)
C-C   O=[C]C(O)[N+](=O)[O-] + benzyl radical, [CH2]c1ccccc1    326
C-C   [CH2]C(=O)C(O)[N+](=O)[O-] + phenyl radical, [c]1ccccc1  406
C-C   O=[C]Cc1ccccc1 + O=[N+]([O-])[CH]O                       298
C-O   O=C([CH][N+](=O)[O-])Cc1ccccc1 + hydroxyl radical, [OH]  399
C-H   O=C([CH]c1ccccc1)C(O)[N+](=O)[O-] + hydrogen atom, [H]   346
C-H   O=C(Cc1[c]cccc1)C(O)[N+](=O)[O-] + hydrogen atom, [H]    476
C-H   O=C(Cc1c[c]ccc1)C(O)[N+](=O)[O-] + hydrogen atom, [H]    473
C-H   O=C(Cc1cc[c]cc1)C(O)[N+](=O)[O-] + hydrogen atom, [H]    473
C-H   O=C(Cc1ccccc1)[C](O)[N+](=O)[O-] + hydrogen atom, [H]    364
O-H   [O]C(C(=O)Cc1ccccc1)[N+](=O)[O-] + hydrogen atom, [H]    447
C-N   O=C([CH]O)Cc1ccccc1 + O=[N+][O-]                         176

## COc1ccc(CC(=O)C(=O)CC(N)=O)cc1

bond  radicals formed                                          bond dissociation enthalpy (kJ/mol)
C-O   methyl radical, [CH3] + NC(=O)CC(=O)C(=O)Cc1ccc([O])cc1  270
C-O   methoxy radical, C[O] + NC(=O)CC(=O)C(=O)Cc1cc[c]cc1     427
C-C   COc1cc[c]cc1 + [CH2]C(=O)C(=O)CC(N)=O                    406
C-C   [CH2]c1ccc(OC)cc1 + NC(=O)CC(=O)[C]=O                    295
C-C   COc1ccc(C[C]=O)cc1 + NC(=O)C[C]=O                        312
C-C   COc1ccc(CC(=O)[C]=O)cc1 + [CH2]C(N)=O                    334
C-C   [CH2]C(=O)C(=O)Cc1ccc(OC)cc1 + N[C]=O                    334
C-N   COc1ccc(CC(=O)C(=O)C[C]=O)cc1 + amino radical, [NH2]     419
C-H   [CH2]Oc1ccc(CC(=O)C(=O)CC(N)=O)cc1 + hydrogen atom, [H]  410
C-H   COc1[c]cc(CC(=O)C(=O)CC(N)=O)cc1 + hydrogen atom, [H]    471
C-H   COc1c[c]c(CC(=O)C(=O)CC(N)=O)cc1 + hydrogen atom, [H]    473
C-H   COc1ccc([CH]C(=O)C(=O)CC(N)=O)cc1 + hydrogen atom, [H]   338
C-H   COc1ccc(CC(=O)C(=O)[CH]C(N)=O)cc1 + hydrogen atom, [H]   398
N-H   COc1ccc(CC(=O)C(=O)CC([NH])=O)cc1 + hydrogen atom, [H]   474

## Nc1ccc(COC(=S)CC(F)F)cc1

bond  radicals formed                                   bond dissociation enthalpy (kJ/mol)
C-N   amino radical, [NH2] + FC(F)CC(=S)OCc1cc[c]cc1    439
C-C   Nc1cc[c]cc1 + [CH2]OC(=S)CC(F)F                   434
C-O   [CH2]c1ccc(N)cc1 + [O]C(=S)CC(F)F                 222
C-O   Nc1ccc(C[O])cc1 + FC(F)C[C]=S                     403
C-C   Nc1ccc(CO[C]=S)cc1 + [CH2]C(F)F                   376
C-C   [CH2]C(=S)OCc1ccc(N)cc1 + F[CH]F                  353
C-F   Nc1ccc(COC(=S)C[CH]F)cc1 + fluorine atom, [F]     507
N-H   [NH]c1ccc(COC(=S)CC(F)F)cc1 + hydrogen atom, [H]  384
C-H   Nc1[c]cc(COC(=S)CC(F)F)cc1 + hydrogen atom, [H]   475
C-H   Nc1c[c]c(COC(=S)CC(F)F)cc1 + hydrogen atom, [H]   472
C-H   Nc1ccc([CH]OC(=S)CC(F)F)cc1 + hydrogen atom, [H]  370
C-H   Nc1ccc(COC(=S)[CH]C(F)F)cc1 + hydrogen atom, [H]  385
C-H   Nc1ccc(COC(=S)C[C](F)F)cc1 + hydrogen atom, [H]   429

## NCc1nc(C(=O)O)co1

bond  radicals formed                              bond dissociation enthalpy (kJ/mol)
C-N   amino radical, [NH2] + [CH2]c1nc(C(=O)O)co1  309
C-C   [CH2]N + O=C(O)c1co[c]n1                     446
C-C   NCc1n[c]co1 + O=[C]O                         467
C-O   NCc1nc([C]=O)co1 + hydroxyl radical, [OH]    462
N-H   [NH]Cc1nc(C(=O)O)co1 + hydrogen atom, [H]    426
C-H   N[CH]c1nc(C(=O)O)co1 + hydrogen atom, [H]    333
O-H   NCc1nc(C([O])=O)co1 + hydrogen atom, [H]     464
C-H   NCc1nc(C(=O)O)[c]o1 + hydrogen atom, [H]     513

## CNc1ccnc2ncnnc12

bond  radicals formed                             bond dissociation enthalpy (kJ/mol)
C-N   methyl radical, [CH3] + [NH]c1ccnc2ncnnc12  337
C-N   C[NH] + [c]1ccnc2ncnnc12                    466
C-H   [CH2]Nc1ccnc2ncnnc12 + hydrogen atom, [H]   383
N-H   C[N]c1ccnc2ncnnc12 + hydrogen atom, [H]     416
C-H   CNc1[c]cnc2ncnnc12 + hydrogen atom, [H]     480
C-H   CNc1c[c]nc2ncnnc12 + hydrogen atom, [H]     443
C-H   CNc1ccnc2n[c]nnc12 + hydrogen atom, [H]     459

## CC(=N)c1ccc(Cl)cc1

bond  radicals formed                              bond dissociation enthalpy (kJ/mol)
C-C   methyl radical, [CH3] + N=[C]c1ccc(Cl)cc1    373
C-C   C[C]=N + Clc1cc[c]cc1                        431
C-Cl  CC(=N)c1cc[c]cc1 + chlorine atom, [Cl]       407
C-H   [CH2]C(=N)c1ccc(Cl)cc1 + hydrogen atom, [H]  391
N-H   CC(=[N])c1ccc(Cl)cc1 + hydrogen atom, [H]    384
C-H   CC(=N)c1[c]cc(Cl)cc1 + hydrogen atom, [H]    475
C-H   CC(=N)c1c[c]c(Cl)cc1 + hydrogen atom, [H]    478